Electron affinities of radicals, computed (gas phase, 298.15 K, from a machine-learned potential, ±0.6 kcal/mol):

radical: anion | electron affinity (kcal/mol)
CN(CC(F)F)C(=O)[CH]c1ccc(N)cc1: CN(CC(F)F)C(=O)[CH-]c1ccc(N)cc1 | 42.4
CN(CC(F)F)C(=O)Cc1ccc([NH])cc1: CN(CC(F)F)C(=O)Cc1ccc([NH-])cc1 | 46.4